Torsional profiles, computed (isolated molecules, the rest relaxed at each angle, atoms numbered as in the SMILES, hydrogens last, from a machine-learned potential, ±0.4 kJ/mol)

**O=C[C@@H]1C=C(c2ccncc2)C1**

{"c4_c5_c6_c7_angle_degrees": 0, "energy_kj_per_mol": 0.0}
{"c4_c5_c6_c7_angle_degrees": 60, "energy_kj_per_mol": 11.8}
{"c4_c5_c6_c7_angle_degrees": 120, "energy_kj_per_mol": 11.2}
{"c4_c5_c6_c7_angle_degrees": 180, "energy_kj_per_mol": 0.0}
{"c4_c5_c6_c7_angle_degrees": 240, "energy_kj_per_mol": 11.8}
{"c4_c5_c6_c7_angle_degrees": 300, "energy_kj_per_mol": 11.2}

**N#CCC1C=CNC=C1**

{"c2_c3_c4_c5_angle_degrees": 0, "energy_kj_per_mol": 19.2}
{"c2_c3_c4_c5_angle_degrees": 60, "energy_kj_per_mol": 0.0}
{"c2_c3_c4_c5_angle_degrees": 120, "energy_kj_per_mol": 14.8}
{"c2_c3_c4_c5_angle_degrees": 180, "energy_kj_per_mol": 0.1}
{"c2_c3_c4_c5_angle_degrees": 240, "energy_kj_per_mol": 14.8}
{"c2_c3_c4_c5_angle_degrees": 300, "energy_kj_per_mol": 0.0}

**C[Si](C)(C)[C@@H]1NC(=O)[C@@H]1C(F)F**

{"c7_c9_c10_f11_angle_degrees": 0, "energy_kj_per_mol": 21.4}
{"c7_c9_c10_f11_angle_degrees": 60, "energy_kj_per_mol": 10.7}
{"c7_c9_c10_f11_angle_degrees": 120, "energy_kj_per_mol": 19.3}
{"c7_c9_c10_f11_angle_degrees": 180, "energy_kj_per_mol": 3.5}
{"c7_c9_c10_f11_angle_degrees": 240, "energy_kj_per_mol": 11.3}
{"c7_c9_c10_f11_angle_degrees": 300, "energy_kj_per_mol": 0.3}

**C[S@@](=O)[C@@H]1C(=O)NC(=O)[C@@H]1S(C)(=O)=O**

{"c8_c10_s11_c12_angle_degrees": 0, "energy_kj_per_mol": 9.6}
{"c8_c10_s11_c12_angle_degrees": 60, "energy_kj_per_mol": 5.1}
{"c8_c10_s11_c12_angle_degrees": 120, "energy_kj_per_mol": 39.8}
{"c8_c10_s11_c12_angle_degrees": 180, "energy_kj_per_mol": 27.1}
{"c8_c10_s11_c12_angle_degrees": 240, "energy_kj_per_mol": 51.0}
{"c8_c10_s11_c12_angle_degrees": 300, "energy_kj_per_mol": 7.4}

**CBOC(C)=O**

{"c1_b2_o3_c4_angle_degrees": 0, "energy_kj_per_mol": 5.8}
{"c1_b2_o3_c4_angle_degrees": 60, "energy_kj_per_mol": 17.1}
{"c1_b2_o3_c4_angle_degrees": 120, "energy_kj_per_mol": 17.3}
{"c1_b2_o3_c4_angle_degrees": 180, "energy_kj_per_mol": 2.7}
{"c1_b2_o3_c4_angle_degrees": 240, "energy_kj_per_mol": 17.3}
{"c1_b2_o3_c4_angle_degrees": 300, "energy_kj_per_mol": 17.1}